Effects of one substituent (computed, gas phase, 298.15 K, from a machine-learned potential, ±2 kJ/mol)

Addition of hydrogen cyanide to the carbonyl group with C#N:

| substituent | molecule | product | reaction enthalpy (kJ/mol) |
| --- | --- | --- | --- |
| methoxy | COCC(=O)C(=O)O | COCC(O)(C#N)C(=O)O | -61 |
| phenoxy | O=C(O)C(=O)COc1ccccc1 | N#CC(O)(COc1ccccc1)C(=O)O | -60 |
| trifluoromethyl | O=C(O)C(=O)CC(F)(F)F | N#CC(O)(CC(F)(F)F)C(=O)O | -48 |
| ethyl | CCCC(=O)C(=O)O | CCCC(O)(C#N)C(=O)O | -48 |
| tert-butyl | CC(C)(C)CC(=O)C(=O)O | CC(C)(C)CC(O)(C#N)C(=O)O | -38 |

Bond dissociation enthalpy:

| substituent | molecule | product | bond dissociation enthalpy (kJ/mol) |
| --- | --- | --- | --- |
| 4-chlorophenyl | O=CC(Cl)Cc1ccc(Cl)cc1 | O=C[C](Cl)Cc1ccc(Cl)cc1 + [H] | 356 |
| 4-methoxyphenyl | COc1ccc(CC(Cl)C=O)cc1 | COc1ccc(C[C](Cl)C=O)cc1 + [H] | 356 |
| H | CC(Cl)C=O | C[C](Cl)C=O + [H] | 356 |
| 2-hydroxyethyl | O=CC(Cl)CCCO | O=C[C](Cl)CCCO + [H] | 360 |
| phenoxy | O=CC(Cl)COc1ccccc1 | O=C[C](Cl)COc1ccccc1 + [H] | 361 |

| substituent | molecule | product | bond dissociation enthalpy (kJ/mol) |
| --- | --- | --- | --- |
| methoxy | COCC(=O)CP(C)(C)=O | [CH2]OC + CP(C)(=O)C[C]=O | 341 |
| nitro | CP(C)(=O)CC(=O)C[N+](=O)[O-] | CP(C)(=O)C[C]=O + [CH2][N+](=O)[O-] | 345 |
| acetamido | CC(=O)NCC(=O)CP(C)(C)=O | [CH2]NC(C)=O + CP(C)(=O)C[C]=O | 350 |
| trifluoromethyl | CP(C)(=O)CC(=O)CC(F)(F)F | CP(C)(=O)C[C]=O + [CH2]C(F)(F)F | 360 |
| benzyl | CP(C)(=O)CC(=O)CCc1ccccc1 | CP(C)(=O)C[C]=O + [CH2]Cc1ccccc1 | 372 |